# Calculated geometry and vibrations (isolated molecules, Å, at the energy minimum)

## CO[C@@H]1CO1, C3H6O2

Harmonic vibrations (cm^-1): 114, 182, 272, 471, 561, 800, 865, 960, 1083, 1100, 1152, 1156, 1181, 1192, 1258, 1321, 1429, 1484, 1502, 1519, 1536, 3020, 3094, 3114, 3124, 3160, 3223
Zero-point energy: 238.5 kJ/mol
Entropy at 298.15 K (vibrations below 60 cm^-1 counted as 60): 305.8 J/(mol K)
Rotational constants (GHz): 14.847, 3.707, 3.321

11
C3H6O2
H 0.6348 -1.5468 -2.1840
C -0.3202 1.1074 1.3099
H -1.0394 -1.5645 -1.4099
H -1.1651 1.6776 1.6804
H 0.5426 1.7685 1.1959
C 0.3225 -0.1154 -0.5363
H 1.2128 0.4808 -0.7176
O -0.7064 0.5654 0.0548
O 0.5948 -1.4173 -0.0499
H -0.0750 0.3106 2.0121
C -0.0013 -1.2664 -1.3553

## CP(C)[C@@H]1CO1, C4H9OP

Harmonic vibrations (cm^-1): 91, 186, 196, 202, 232, 260, 362, 421, 634, 699, 731, 819, 832, 872, 914, 922, 971, 999, 1096, 1165, 1173, 1275, 1311, 1326, 1365, 1467, 1473, 1478, 1487, 1530, 3034, 3036, 3112, 3116, 3126, 3127, 3129, 3132, 3206
Zero-point energy: 326.0 kJ/mol
Entropy at 298.15 K (vibrations below 60 cm^-1 counted as 60): 355.9 J/(mol K)
Rotational constants (GHz): 4.494, 2.262, 1.954

15
C4H9OP
H -1.2252 2.8923 0.2120
H 0.4003 -2.7491 0.5100
C -0.0343 -1.8173 0.8690
C 1.0380 -0.3364 -1.2434
H 0.0451 2.1684 -0.8971
H 0.7034 -1.2774 1.4621
H 1.6377 0.1919 -0.5025
H -0.8884 -2.0655 1.4976
O 0.0133 1.4010 1.0821
C -1.0199 0.7013 0.3636
H 0.9167 0.2812 -2.1314
C -0.5990 2.0449 -0.0356
H -1.9490 0.6288 0.9223
H 1.5585 -1.2458 -1.5421
P -0.5969 -0.8184 -0.5666

## FC(F)[C@@H]1CO1, C3H4F2O

Harmonic vibrations (cm^-1): 88, 209, 314, 406, 519, 596, 868, 888, 957, 1087, 1120, 1136, 1161, 1165, 1209, 1277, 1346, 1380, 1491, 1543, 3106, 3122, 3164, 3222
Zero-point energy: 187.7 kJ/mol
Entropy at 298.15 K (vibrations below 60 cm^-1 counted as 60): 317.9 J/(mol K)
Rotational constants (GHz): 7.019, 2.713, 2.119

10
C3H4F2O
H -1.0508 -0.0310 -2.0526
F 0.3091 -0.2226 2.2513
C -0.4801 -0.2711 0.0531
F 1.5436 -1.1980 0.7399
H 1.2478 0.7784 0.8111
C -0.4430 0.3723 -1.2550
C 0.7030 -0.1535 0.9572
H -1.0994 -1.1446 0.2170
O -1.1717 0.9502 -0.1686
H 0.4416 0.9201 -1.5533